Conformers (computed, gas phase, atoms numbered as in the SMILES, hydrogens last, machine-learned potential, ±0.004 eV):

CS[C@]1(S(=O)(=O)[C@H]2CCSC2)CCC[C@@H]1[P@@](C)CNN:

conformer	shape	relative energy (eV)
1	C1-S2-C3-S4 76°; S2-C3-S4-O5 163°; C3-S4-C7-C8 64°; C14-C15-P16-C17 -38°; C15-P16-C18-N19 75°	0.000
2	C1-S2-C3-S4 70°; S2-C3-S4-O5 175°; C3-S4-C7-C8 159°; C14-C15-P16-C17 62°; C15-P16-C18-N19 -177°	0.031
3	C1-S2-C3-S4 78°; S2-C3-S4-O5 -71°; C3-S4-C7-C8 148°; C14-C15-P16-C17 42°; C15-P16-C18-N19 149°	0.063
4	C1-S2-C3-S4 98°; S2-C3-S4-O5 180°; C3-S4-C7-C8 92°; C14-C15-P16-C17 44°; C15-P16-C18-N19 -45°	0.137
5	C1-S2-C3-S4 54°; S2-C3-S4-O5 34°; C3-S4-C7-C8 69°; C14-C15-P16-C17 -24°; C15-P16-C18-N19 79°	0.174

CSC1(S(=O)(=O)Nc2ncn[nH]2)CCCCCC1:

conformer	shape	relative energy (eV)
1	C1-S2-C3-S4 -77°; S2-C3-S4-O5 -168°; C3-S4-N7-C8 -84°; S4-N7-C8-N9 149°; hydrogen bond N12-H···O5 2.15 Å	0.000
2	C1-S2-C3-S4 -79°; S2-C3-S4-O5 57°; C3-S4-N7-C8 -80°; S4-N7-C8-N9 143°; hydrogen bond N12-H···O6 2.19 Å	0.001
3	C1-S2-C3-S4 80°; S2-C3-S4-O5 -65°; C3-S4-N7-C8 84°; S4-N7-C8-N9 -159°; hydrogen bond N12-H···O5 2.15 Å	0.090
4	C1-S2-C3-S4 78°; S2-C3-S4-O5 -51°; C3-S4-N7-C8 -110°; S4-N7-C8-N9 -123°	0.102
5	C1-S2-C3-S4 78°; S2-C3-S4-O5 -58°; C3-S4-N7-C8 81°; S4-N7-C8-N9 -145°; hydrogen bond N12-H···O6 2.18 Å	0.127

CS[C@]1(S(=O)(=O)c2nonc2C(=O)OCNC(C)=O)CN[C@H](C)C1:

conformer	shape	relative energy (eV)
1	C1-S2-C3-S4 58°; S2-C3-S4-O5 160°; C3-S4-C7-N8 -79°; N10-C11-C12-O13 -73°; C11-C12-O14-C15 175°	0.000
2	C1-S2-C3-S4 -76°; S2-C3-S4-O5 -65°; C3-S4-C7-N8 -76°; N10-C11-C12-O13 -76°; C11-C12-O14-C15 172°	0.050
3	C1-S2-C3-S4 170°; S2-C3-S4-O5 162°; C3-S4-C7-N8 -80°; N10-C11-C12-O13 -71°; C11-C12-O14-C15 176°	0.245
4	C1-S2-C3-S4 64°; S2-C3-S4-O5 -78°; C3-S4-C7-N8 -72°; N10-C11-C12-O13 -78°; C11-C12-O14-C15 166°	0.248
5	C1-S2-C3-S4 74°; S2-C3-S4-O5 -61°; C3-S4-C7-N8 79°; N10-C11-C12-O13 -125°; C11-C12-O14-C15 -178°	0.267

CS[C@]1(S(=O)(=O)c2nonc2C(=O)OCNC(C)=O)CN[C@@H](C)C1:

conformer	shape	relative energy (eV)
1	C1-S2-C3-S4 67°; S2-C3-S4-O5 60°; C3-S4-C7-N8 -81°; N10-C11-C12-O13 -70°; C11-C12-O14-C15 175°	0.000
2	C1-S2-C3-S4 -62°; S2-C3-S4-O5 64°; C3-S4-C7-N8 84°; N10-C11-C12-O13 -110°; C11-C12-O14-C15 173°	0.040
3	C1-S2-C3-S4 -77°; S2-C3-S4-O5 61°; C3-S4-C7-N8 -74°; N10-C11-C12-O13 100°; C11-C12-O14-C15 -174°	0.069
4	C1-S2-C3-S4 -103°; S2-C3-S4-O5 -56°; C3-S4-C7-N8 69°; N10-C11-C12-O13 -86°; C11-C12-O14-C15 172°	0.188
5	C1-S2-C3-S4 61°; S2-C3-S4-O5 161°; C3-S4-C7-N8 -89°; N10-C11-C12-O13 -32°; C11-C12-O14-C15 178°	0.274

CS[C@]1(S(N)(=O)=O)OCCCS1:

conformer	shape	relative energy (eV)
1	C1-S2-C3-S4 74°; S2-C3-S4-N5 -174°; C3-S4-N5-H16 63°; S2 on C3 axial; S4 on C3 equatorial	0.000
2	C1-S2-C3-S4 69°; S2-C3-S4-N5 58°; C3-S4-N5-H16 66°	0.069
3	C1-S2-C3-S4 75°; S2-C3-S4-N5 -176°; C3-S4-N5-H16 -115°; S2 on C3 axial; S4 on C3 equatorial	0.097
4	C1-S2-C3-S4 161°; S2-C3-S4-N5 -71°; C3-S4-N5-H16 -61°	0.140